Deprotonation enthalpies, calculated (isolated molecules, 298.15 K, machine-learned potential, ±0.6 kcal/mol)

CC(=O)OCNC(=O)C(S)CC(C)(C)C:

ion formed: atom | deprotonation enthalpy (kcal/mol)
CC(=O)OCNC(=O)C([S-])CC(C)(C)C: S | 337.9
CC(=O)OC[N-]C(=O)C(S)CC(C)(C)C: N | 345.6
CC(=O)OCNC(=O)[C-](S)CC(C)(C)C: C | 352.4
[CH2-]C(=O)OCNC(=O)C(S)CC(C)(C)C: C | 356.6

CC(=O)OCNC(=O)C(S)CN(C)C:

CC(=O)OCNC(=O)C([S-])CN(C)C: S | 340.2
CC(=O)OC[N-]C(=O)C(S)CN(C)C: N | 349.0
CC(=O)OCNC(=O)[C-](S)CN(C)C: C | 354.0
[CH2-]C(=O)OCNC(=O)C(S)CN(C)C: C | 359.1

CC(C(=O)NCC#N)c1ccccc1:

CC(C(=O)[N-]CC#N)c1ccccc1: N | 340.7
C[C-](C(=O)NCC#N)c1ccccc1: C | 352.7
CC(C(=O)N[CH-]C#N)c1ccccc1: C | 357.4